# Deprotonation enthalpies, computed (isolated molecules, 298.15 K, from a machine-learned potential, ±0.02 eV)

## CS(=O)(=O)CC(N)CS

ion formed: atom; deprotonation enthalpy (eV)
CS(=O)(=O)CC(N)C[S-]: S; 14.600
CS(=O)(=O)[CH-]C(N)CS: C; 15.601
[CH2-]S(=O)(=O)CC(N)CS: C; 15.672

## NCc1ncc[nH]1

NCc1ncc[n-]1: N; 15.102
[NH-]Cc1ncc[nH]1: N; 16.528